Computed positions (Å), relaxed positions (Å), forces (eV/Å, ±0.009) and work on the way back, half of force times distance (eV), a distorted molecule. Atoms in the order of the SMILES, hydrogens last

C=C[C@H](OC/C=C\[C@@H]1CO1)SC:

26
positions, relaxed positions, forces, work
C -0.815 -0.177 2.643 -0.828 -0.180 2.686 -0.628 -1.382 0.958 0.027
C -0.383 -1.431 2.446 -0.264 -1.346 2.378 3.347 7.459 -7.526 0.772
C 0.610 -1.567 1.089 0.642 -1.569 1.210 0.836 -1.984 5.560 0.352
O 0.767 -0.439 0.434 0.819 -0.365 0.516 0.767 3.573 -1.312 0.098
C 1.982 -0.352 -0.378 1.931 -0.382 -0.354 -6.781 -1.327 -4.538 0.138
C 2.057 0.973 -1.215 1.997 0.836 -1.215 -3.123 -2.850 1.769 0.289
C 1.061 1.834 -1.518 1.086 1.785 -1.451 -3.836 -14.965 10.029 0.655
C -0.335 1.875 -0.861 -0.282 1.904 -0.918 3.631 0.560 -0.332 0.114
C -1.262 2.563 -1.641 -1.313 2.567 -1.726 -2.018 1.186 -2.784 0.172
O -0.697 3.294 -0.505 -0.699 3.256 -0.642 -0.455 -1.627 -1.499 0.134
S 0.027 -2.891 0.162 0.005 -2.911 0.142 0.283 -1.910 -0.854 0.025
C -1.499 -2.209 -0.277 -1.558 -2.162 -0.347 -3.357 2.364 -1.325 0.201
H -0.649 0.768 2.135 -0.640 0.709 2.105 0.262 -0.692 -0.373 0.027
H -1.486 -0.159 3.460 -1.478 -0.098 3.545 -0.657 0.761 1.012 0.064
H -0.435 -2.217 2.984 -0.454 -2.229 2.973 -0.895 -5.171 3.632 0.020
H 1.606 -1.892 1.533 1.606 -1.962 1.555 -0.893 -0.038 -0.406 -0.003
H 2.781 -0.467 0.165 2.851 -0.447 0.239 4.369 -0.460 3.299 0.270
H 1.840 -1.410 -1.026 1.890 -1.274 -0.990 0.879 2.887 0.854 0.234
H 2.986 0.857 -1.623 2.945 0.928 -1.733 2.344 1.117 -1.551 0.077
H 1.262 2.562 -1.893 1.363 2.586 -2.128 3.931 14.878 -8.484 1.374
H -0.582 1.149 -0.139 -0.599 1.186 -0.179 -0.314 -0.549 0.527 -0.018
H -2.305 2.248 -1.660 -2.352 2.304 -1.576 -0.046 0.417 0.825 0.047
H -1.033 2.847 -2.736 -1.051 2.938 -2.709 0.303 0.080 1.994 0.028
H -1.925 -2.905 -1.037 -2.032 -2.857 -1.037 0.058 0.457 0.692 0.008
H -2.297 -2.015 0.570 -2.203 -2.006 0.514 1.761 -0.666 -1.446 0.120
H -1.437 -1.169 -0.860 -1.381 -1.217 -0.856 0.234 -2.116 1.281 0.060

Sum of the work: 5.284 eV. Energy above the relaxed shape: 5.080 eV